# Geometry, computed (isolated molecules, Å, at the energy minimum)

## c1cc(/N=N/[C@H]2CCCCO2)no1, C8H11N3O2

24
C8H11N3O2
C 1.8943 -2.4332 0.5649
C -0.2170 2.2494 0.0230
C 2.6008 -3.3224 1.2940
N -0.4230 -1.4616 1.1183
N -0.3117 -0.7719 0.0871
H -1.4350 2.9809 -1.5973
C -0.5093 2.4171 -1.4634
C 0.7135 -2.2686 1.3413
H -1.0950 1.1566 1.6957
O 1.9260 -3.6704 2.4069
C -0.6584 1.0542 -2.1106
H 2.1441 -1.9634 -0.3662
H 0.2900 2.9666 -1.9628
C -1.4956 0.0848 -0.1130
H 3.5605 -3.7904 1.1674
N 0.7215 -2.9960 2.4312
H -2.3736 -0.4514 0.2430
H -0.9602 1.1343 -3.1519
H 0.2889 0.5102 -2.0634
H -2.2602 1.9210 0.6159
C -1.3073 1.3900 0.6524
O -1.6820 0.2795 -1.4866
H 0.7558 1.7688 0.1509
H -0.1673 3.2161 0.5232

Rotational constants (GHz): 2.142, 0.377, 0.367

## CO[C@H]1CCCCC[C@]1(CN[C@@H]1CNCN1)C[N+](=O)[O-], C13H26N4O3

46
C13H26N4O3
H 1.2613 -0.7013 -0.0268
H 2.5780 3.5707 1.3859
N -1.7937 0.5402 -2.5361
C -1.3119 1.3956 2.7686
C 0.7075 -4.8918 0.4416
H 1.0721 3.3604 -2.6018
H 1.3037 1.7670 2.2950
H 1.7775 1.0758 -1.4782
H 1.0220 -5.3208 -0.5127
H 2.8755 3.0281 -0.9342
N -0.6802 -1.5815 0.0605
C -0.1700 0.7821 -0.6361
C 0.8478 3.0036 -1.5963
H 0.4923 1.1467 -2.6401
H -2.0212 2.1574 2.4321
H -2.2256 0.1318 -0.5453
H -0.3635 -3.1357 -1.2440
C -0.1173 1.4933 0.7305
N -0.7344 -5.1599 0.6860
H 0.8860 3.9576 1.1678
H -2.0320 1.8683 -0.9822
C 1.9372 3.5167 -0.6553
H 2.0859 4.5855 -0.8200
O -2.0811 1.4604 -3.2907
H 0.9283 -3.1056 1.3512
N 0.8747 -3.4507 0.3969
H -0.5213 1.8839 3.3435
C 1.6823 3.2864 0.8310
C -0.4039 -2.9652 -0.1640
C -1.4402 -3.8903 0.4704
H -0.1220 3.4381 -1.3392
H -0.7924 -1.3776 1.0450
H -1.7618 -3.4622 1.4252
H -1.0680 -5.8532 0.0335
H 0.4731 -1.0429 -1.5530
H 2.0237 1.1416 0.8343
C -1.6361 0.8636 -1.0901
H -0.6860 2.4293 0.6442
C 0.2919 -0.6837 -0.5388
H -2.3226 -4.0206 -0.1531
C 1.2905 1.8584 1.2084
C 0.7715 1.4733 -1.6376
H -1.8261 0.6859 3.4104
O -0.7990 0.6697 1.6726
O -1.5996 -0.6133 -2.8894
H 1.3267 -5.3147 1.2303

Rotational constants (GHz): 0.458, 0.215, 0.181

## CO[C@H]1CCCCC[C@@]1(CN[C@@H]1CNCN1)C[N+](=O)[O-], C13H26N4O3

46
C13H26N4O3
C 2.5960 -0.6447 1.5994
H -0.3557 -3.0312 0.8768
C 0.8279 0.7394 0.8774
H 0.0537 -2.2267 -2.7337
H 1.3913 -0.4462 -1.3640
H 1.3326 1.5046 2.7893
H 2.3687 1.7343 -1.3015
H -1.9551 3.0579 1.7688
H 0.6836 2.7331 1.7310
H -0.8519 2.9875 -0.2526
N -1.1436 -4.2568 -0.6065
C -2.0518 1.3690 0.4544
H -0.8226 2.0215 3.6508
C -1.5393 -3.1848 -1.5269
H -1.4964 -0.6509 -1.5259
H -1.3610 1.9135 -1.5195
H -0.8267 -5.0507 -1.1492
H 3.6727 -0.7578 1.5059
C -0.2936 -2.2654 -1.6938
N 0.7546 -2.8755 -0.8737
H 2.1022 -1.5596 1.2613
C -1.9883 1.9676 1.8573
C 1.4743 2.2472 -0.9655
H -2.3509 -2.6074 -1.0810
H -2.9104 1.7278 2.3905
H 0.3465 0.4051 -2.5069
H -1.9932 0.2812 0.5101
C 0.5591 1.6924 2.0429
H 0.2859 -0.1968 1.0510
H 1.7114 2.9518 -0.1760
N -0.5987 -0.9493 -1.1645
O 0.6368 4.2211 -1.8719
H -0.9305 0.4324 2.9228
H 2.3510 -0.4673 2.6511
C 0.3975 1.2411 -0.5126
C 0.0094 -3.6902 0.0889
H -3.0280 1.6100 0.0289
O 2.2201 0.4461 0.7861
H 1.3075 -3.4902 -1.4590
O 1.0182 2.5753 -3.2277
H -1.8858 -3.5975 -2.4716
C -0.9817 1.9295 -0.4935
H 0.6353 -4.4627 0.5281
N 1.0113 3.0825 -2.1137
C -0.8070 1.4957 2.6944
C 0.4246 0.0442 -1.4761

Rotational constants (GHz): 0.427, 0.236, 0.211

## CC(=O)Oc1cc(C(C)C)[nH]n1, C8H12N2O2

24
C8H12N2O2
C 1.4149 1.1551 1.5541
C 2.6915 0.5609 0.9742
C -2.6301 -2.6438 -2.8647
H 2.7455 0.7475 -0.0986
H 0.4639 3.1090 1.7414
N -1.0261 0.6355 1.5119
N -1.9994 0.0040 0.8238
H -3.0922 -1.8422 -3.4375
H 3.5633 1.0198 1.4383
C 0.0380 -0.2829 -0.1583
H 2.7391 -0.5146 1.1349
C 1.3688 2.6674 1.3255
O -2.1250 -1.2229 -1.0851
H 1.3871 2.8840 0.2574
C -1.3470 -0.5457 -0.1819
C 0.2045 0.4964 0.9694
H -1.2751 1.1338 2.3450
H -3.4048 -3.1031 -2.2556
O -0.3888 -2.3074 -2.0567
H 2.2282 3.1503 1.7899
H -2.1887 -3.3727 -3.5339
C -1.5622 -2.0701 -1.9843
H 1.4079 0.9703 2.6327
H 0.7865 -0.6283 -0.8418

Rotational constants (GHz): 2.145, 0.484, 0.416

## CO[C@]12CCC[C@H](O)[C@@]1(C(F)F)CCC[C@@H]2N, C12H21F2NO2

38
C12H21F2NO2
H 1.1581 1.4021 -1.8458
O -0.7276 2.8432 1.2422
H -0.9841 0.9238 -2.2911
N 1.7361 -2.3462 0.4818
F -2.5086 0.6649 -1.0456
C 1.3853 -0.9332 0.5105
H 2.2431 1.7039 0.9834
H -2.0040 -1.3014 -0.1492
C -0.6914 -1.8326 -2.2375
H 0.3155 1.2465 1.7800
H 2.7152 -0.4822 -1.0995
H -2.6475 0.8839 1.2591
C -1.2968 1.2400 -1.2990
H -2.2894 -1.3442 2.2521
H -1.6448 -1.3152 -2.3612
H 1.7174 -2.6737 -0.4765
H -0.8726 -2.7817 -1.7312
H 3.1347 1.8769 -0.5088
C -1.1073 -1.3592 0.4616
H 1.0849 -2.9092 1.0103
F -1.5529 2.5853 -1.3640
H 1.2805 -0.6530 1.5600
C -0.2165 0.9361 -0.2594
H -1.4010 3.1082 0.6120
C -1.4328 -0.8048 1.8476
H -0.2741 -2.0362 -3.2204
O 0.2787 -1.0461 -1.5731
H 3.4458 -0.4128 0.4979
C 2.5544 -0.1506 -0.0706
C 1.0239 1.6796 -0.7972
H -0.8498 -2.4158 0.5372
C -1.7253 0.6905 1.8067
C 2.3017 1.3459 -0.0470
C -0.5650 1.4379 1.1654
H -0.6022 -0.9896 2.5329
C 0.0450 -0.6121 -0.2196
H -1.8550 1.0819 2.8156
H 0.8285 2.7492 -0.7599

Rotational constants (GHz): 0.623, 0.464, 0.430

## O=C[C@@H]1C=C[C@@H](Cc2ccccc2)C=C1, C14H14O

29
C14H14O
H -2.4150 3.3997 -0.9862
C 2.1975 -1.2965 3.0206
C 2.1308 -1.5341 0.2570
H 2.1064 -1.6293 -0.8212
C 3.3505 -1.5492 0.9267
C -0.4201 1.6518 -1.7677
H 0.0594 -1.1836 2.9054
C -2.3778 3.0949 -2.0490
C 3.3869 -1.4299 2.3109
H -0.2839 -1.7708 -0.7642
H 2.2170 -1.2100 4.0979
C -0.3863 -1.3486 0.2370
H 0.3050 2.2509 -2.3045
C -2.7189 0.7189 -1.5517
H -1.8647 1.5203 -3.3511
C 0.9327 -1.3995 0.9567
H 4.2692 -1.6561 0.3672
O -2.7423 3.8356 -2.9266
C -0.0395 0.9600 -0.6929
H -3.0354 -0.6408 0.0012
H 0.9967 0.9975 -0.3791
H -1.0165 0.4855 1.1275
C -2.3321 0.0323 -0.4763
H -3.7292 0.6085 -1.9258
H 4.3325 -1.4448 2.8336
C -0.9533 0.0832 0.1088
C -1.8333 1.6924 -2.2734
C 0.9822 -1.2811 2.3466
H -1.1183 -1.9572 0.7726

Rotational constants (GHz): 1.751, 0.258, 0.245